One bond to hydrogen stretched or pressed: calculated positions (Å) and forces (meV/Å, ±9); atoms in the order of the SMILES, hydrogens last

molecule	bond	relaxed length (Å)	length (Å)	force on H, away from its neighbour (meV/Å)	energy above the relaxed shape (meV)
CN(C)C[SiH2]c1ccc(Cl)cc1	C1–H13	1.089	0.957	6443	371
C#CCCC=C=CS(C)(=O)=O	C4–H15	1.091	1.004	3672	147

CN(C)C[SiH2]c1ccc(Cl)cc1

26
positions, forces
C 1.202 -1.294 2.490 -2062 5728 755
N 0.008 -1.114 1.681 -44 152 -17
C -1.006 -2.070 2.092 10 -15 -6
C -0.499 0.254 1.800 -7 -35 -48
Si 0.466 1.477 0.743 4 -23 3
C 0.195 1.115 -1.065 -5 -5 -16
C 0.444 -0.159 -1.595 -3 9 27
C 0.238 -0.435 -2.940 -16 11 -34
C -0.228 0.576 -3.773 18 -17 4
Cl -0.487 0.239 -5.453 -1 6 13
C -0.488 1.847 -3.285 11 -8 5
C -0.274 2.106 -1.935 5 -12 5
H 1.531 -2.186 2.380 2192 -6011 -756
H 1.979 -0.599 2.180 -41 82 20
H 1.000 -1.127 3.560 -28 102 12
H -1.313 -1.921 3.138 -3 5 8
H -1.883 -1.971 1.456 8 -9 3
H -0.617 -3.083 1.990 -7 -1 1
H -1.521 0.275 1.411 -11 6 0
H -0.562 0.577 2.852 5 2 24
H -0.023 2.846 1.016 -9 11 -1
H 1.908 1.423 1.065 0 7 3
H 0.787 -0.951 -0.941 -3 -2 -1
H 0.432 -1.417 -3.345 -5 4 5
H -0.850 2.617 -3.950 -8 9 -7
H -0.480 3.100 -1.558 1 6 1

C#CCCC=C=CS(C)(=O)=O

21
positions, forces
C 1.133 -2.762 2.850 4 -1 5
C 0.144 -2.267 2.371 -7 4 -1
C -1.038 -1.623 1.802 -15 -18 -89
C -1.007 -0.098 1.979 -211 -764 -3363
C 0.173 0.494 1.262 13 14 -94
C 0.052 1.237 0.198 11 -18 33
C -0.124 1.880 -0.925 -3 15 -36
S -0.333 0.947 -2.410 -5 53 -17
C 1.232 1.090 -3.215 -11 18 -15
O -0.526 -0.428 -2.063 -7 -31 10
O -1.301 1.643 -3.206 12 -11 13
H 1.996 -3.219 3.265 6 -3 5
H -1.931 -2.023 2.283 3 4 0
H -1.104 -1.856 0.738 2 -21 13
H -0.956 0.122 2.957 201 800 3578
H -1.928 0.325 1.581 -3 -14 -67
H 1.166 0.236 1.614 0 1 11
H -0.219 2.953 -1.023 -3 -10 2
H 1.132 0.565 -4.162 -3 -7 -5
H 1.446 2.141 -3.388 3 -4 6
H 1.991 0.624 -2.594 14 -8 11